## Bond dissociation enthalpy by substituent, computed (isolated molecules, 298.15 K, from a machine-learned potential, ±0.4 kcal/mol)

substituent: molecule, product, bond dissociation enthalpy (kcal/mol)
- 4-methoxyphenyl: CCC(N=O)c1ccc(OC)cc1, CC[C](N=O)c1ccc(OC)cc1 + [H], 65.5
- 4-(trifluoromethyl)phenyl: CCC(N=O)c1ccc(C(F)(F)F)cc1, CC[C](N=O)c1ccc(C(F)(F)F)cc1 + [H], 65.5
- propynyl: CC#CC(CC)N=O, CC#C[C](CC)N=O + [H], 66.0
- methyl: CCC(C)N=O, CC[C](C)N=O + [H], 68.1
- H: CCCN=O, CC[CH]N=O + [H], 69.0
- nitro: CCC(N=O)[N+](=O)[O-], CC[C](N=O)[N+](=O)[O-] + [H], 70.2